# Bonds broken and formed, computed (gas phase, 298.15 K, bond dissociation enthalpies in kJ/mol, machine-learned potential, ±3 kJ/mol)

CSc1cnoc1NC(=O)c1cc(C)cc2nncnc12 + Cl (hydrogen chloride) → CSc1cnoc1NC(=O)c1cc(C)c(Cl)c2nncnc12 + [H][H] (hydrogen); broken C-H in CSc1cnoc1NC(=O)c1cc(C)cc2nncnc12 483.9, Cl-H in Cl (hydrogen chloride) 431.1; formed C-Cl in CSc1cnoc1NC(=O)c1cc(C)c(Cl)c2nncnc12 401.7, H-H in [H][H] (hydrogen) 435.4; ΔH 915.0 - 837.1 = 77.9 kJ/mol

C#CCCCSC + O (water) → C#CCCC(O)SC + [H][H] (hydrogen); broken C-H in C#CCCCSC 389.0, O-H in O (water) 496.4; formed C-O in C#CCCC(O)SC 376.5, H-H in [H][H] (hydrogen) 435.4; ΔH 885.4 - 811.9 = 73.5 kJ/mol

Fc1ccc(C2C=CC=CC=C2)cc1 + C (methane) → CC1C=CC=CC=C1 + Fc1ccccc1 (fluorobenzene); broken C-C in Fc1ccc(C2C=CC=CC=C2)cc1 307.9, C-H in C (methane) 438.0; formed C-C in CC1C=CC=CC=C1 268.6, C-H in Fc1ccccc1 (fluorobenzene) 475.6; ΔH 745.9 - 744.2 = 1.7 kJ/mol